# Reaction energies, computed (isolated molecules, 298.15 K, ±0.03 eV)

reaction,type,ΔH (eV),Gibbs energy of reaction (eV),log10 K
NCc1ncccc1Br + ClCl ⇌ NC(Cl)c1ncccc1Br + Cl,chlorination of a saturated carbon,-1.472,-1.418,24.0
NCc1ncccc1Br + ClCl ⇌ NCc1nc(Cl)ccc1Br + Cl,chlorination of the aromatic ring,-1.317,-1.294,21.9
CC1CSC(N(C)c2nc[nH]n2)C1 + O[N+](=O)[O-] ⇌ CC1CSC(N(C)c2n[nH]c([N+](=O)[O-])n2)C1 + O,nitration of the aromatic ring with nitric acid,-1.001,-0.935,15.8
CC1CSC(N(C)c2nc[nH]n2)C1 + ClCl ⇌ CC1CSC(N(C)c2nc[nH]n2)C1Cl + Cl,chlorination of a saturated carbon,-1.322,-1.298,21.9
N#Cn1cncn1 + O[N+](=O)[O-] ⇌ N#Cn1cnc([N+](=O)[O-])n1 + O,nitration of the aromatic ring with nitric acid,-0.763,-0.712,12.0
N#Cn1cncn1 + ClCl ⇌ N#Cn1ncnc1Cl + Cl,chlorination of the aromatic ring,-1.076,-1.056,17.9
NC(=O)C1COC(N)C1 + O ⇌ N + NC1CC(C(=O)O)CO1,hydrolysis of the C(=O)-N bond,0.096,0.087,-1.5
NC(=O)C1COC(N)C1 + ClCl ⇌ NC(=O)C1COC(N)C1Cl + Cl,chlorination of a saturated carbon,-1.243,-1.231,20.8